Heats of reaction, calculated (gas phase, 298.15 K, ±3 kJ/mol):

reaction: heat of reaction (kJ/mol); Gibbs energy of reaction (kJ/mol)
NC(O)C(O)C=O + CO (methanol) -> COC(O)C(O)C(N)O: -56; -2
CC(=O)OC1C=C(c2ccco2)C1 + ClCl (chlorine) -> CC(=O)OC1C=C(c2occc2Cl)C1 + Cl (hydrogen chloride): -110; -106
O=c1cc([N+](=O)[O-])oc2ccccc12 + 3 [H][H] (hydrogen) -> Nc1cc(=O)c2ccccc2o1 + 2 O (water): -515; -501
Nc1ccc(C2NC(=O)C2c2ccccc2)cc1 + O[N+](=O)[O-] (nitric acid) -> Nc1ccc(C2NC(=O)C2c2ccccc2[N+](=O)[O-])cc1 + O (water): -130; -120
CC(=O)OCC(C)OC(=O)Cc1ccccc1 + O[N+](=O)[O-] (nitric acid) -> CC(=O)OCC(C)OC(=O)Cc1cccc([N+](=O)[O-])c1 + O (water): -130; -121
O=C(O)CCC(=O)ON=CS + C (methane) -> CC(=O)O (acetic acid) + CCC(=O)ON=CS: 12; -1
OCc1nccc(S)n1 + C (methane) -> CO (methanol) + Cc1nccc(S)n1: 26; 15
O=C(NC[N+](=O)[O-])OCc1ccccc1 + ClCl (chlorine) -> O=C(NC[N+](=O)[O-])OC(Cl)c1ccccc1 + Cl (hydrogen chloride): -120; -118
O=S(=O)(CC(F)(F)F)NCc1ccccc1 + O[N+](=O)[O-] (nitric acid) -> O=[N+]([O-])c1cccc(CNS(=O)(=O)CC(F)(F)F)c1 + O (water): -118; -112
Oc1cc2cccc(Br)c2[nH]1 + O[N+](=O)[O-] (nitric acid) -> O=[N+]([O-])c1cc(Br)c2[nH]c(O)cc2c1 + O (water): -131; -125
CC(=O)OCC(=O)Cc1ccccc1 + [H][H] (hydrogen) -> CC(=O)OCC(O)Cc1ccccc1: -73; -36